Distorted molecules: computed positions (Å) and forces (meV/Å, ±9); atoms in the order of the SMILES, hydrogens last

**N#CC[C@@H]1C(=O)NC(=O)[C@@H]1[SiH3]**

Energy above the relaxed shape: 1213 meV

19
positions, forces
N -0.788 -3.209 -1.643 -1913 -2370 -792
C -0.092 -2.356 -1.384 1630 2527 1039
C 0.771 -1.234 -1.018 -171 -134 103
C 0.015 0.125 -0.886 2733 -2451 -4610
C 1.028 1.230 -0.818 1568 1307 -1115
O 2.061 1.425 -1.422 -255 -1111 -92
N 0.503 2.181 -0.020 -581 2637 2822
C -0.605 1.743 0.672 -4207 2655 1337
O -1.350 2.507 1.403 3310 -3406 -2609
C -0.882 0.247 0.188 -1717 2849 4119
Si -0.494 -0.644 1.802 -1547 -1892 617
H 1.505 -1.175 -1.790 576 386 -642
H 1.342 -1.513 -0.128 -264 187 138
H -0.459 0.265 -1.907 235 19 1087
H 0.903 3.143 0.254 -585 -2321 -980
H -1.939 0.160 -0.040 -75 -55 92
H -0.695 -2.131 1.555 363 656 49
H -1.515 -0.345 2.864 431 252 -497
H 0.846 -0.402 2.302 469 266 -64

**NC[C@@H](COC(F)(F)F)[C@H]1CO1**

Energy above the relaxed shape: 4037 meV

22
positions, forces
N 0.147 -0.228 2.425 2135 -1230 2028
C -0.851 0.003 1.411 8293 -5216 -2488
C -0.240 0.717 0.277 481 -519 -2515
C 1.128 0.035 -0.336 -3634 4354 -449
O 0.990 -1.255 -0.652 -8949 -105 3077
C 1.796 -1.966 -1.191 5797 -5238 5717
F 2.239 -1.437 -2.183 3307 1133 -6237
F 1.636 -3.298 -1.249 -1865 967 -1460
F 2.835 -2.042 -0.124 960 497 -1206
C -1.302 0.771 -0.788 57 1098 -2147
C -2.216 1.949 -1.014 87 -72 -62
O -0.984 1.808 -1.866 -2014 -921 2028
H 0.889 -0.987 2.244 -1875 1602 -175
H -0.263 -0.511 3.323 130 262 -616
H -1.151 -0.948 1.080 -1070 -1243 -880
H -1.564 0.459 1.766 -7290 4820 3690
H 0.069 1.730 0.508 84 148 252
H 1.339 0.666 -1.193 299 -115 -197
H 1.737 0.250 0.444 2675 -153 2033
H -1.567 -0.247 -1.185 22 1237 156
H -3.234 1.800 -1.606 2354 363 1389
H -2.198 2.803 -0.200 18 -1670 -1937